Proton affinities, computed (gas phase, 298.15 K, from a machine-learned potential, ±0.5 kcal/mol):

CC1CC(C#N)OC1=O

ion formed	atom	proton affinity (kcal/mol)
CC1CC(C#N)OC1=[OH+]	O	191.1
CC1CC(C#[NH+])OC1=O	N	181.2

CC1CC(C=O)OC1=O

ion formed	atom	proton affinity (kcal/mol)
CC1CC(C=O)OC1=[OH+]	O	198.0
CC1CC(C=[OH+])OC1=O	O	186.7
CC1CC(C=O)[OH+]C1=O	O	185.1

CC1CC(CN)C(=O)O1

ion formed	atom	proton affinity (kcal/mol)
CC1CC(C[NH3+])C(=O)O1	N	224.4